Distorted molecules: calculated positions (Å) and forces (eV/Å, ±0.009); atoms in the order of the SMILES, hydrogens last

# N#C[C@@](O)(CCN)c1ccco1

Energy above the relaxed shape: 10.053 eV

atom x y z Fx Fy Fz
N1 -0.864 2.324 1.650 1.027 -4.266 -0.406
C2 -0.523 1.202 1.351 -0.291 4.314 -1.785
C3 -0.032 0.115 0.296 -0.497 0.132 7.045
O4 0.397 -0.941 1.391 -1.702 0.575 -1.191
C5 -1.408 -0.379 -0.439 18.477 5.433 -11.902
C6 -2.349 -0.579 0.338 -10.845 -9.277 3.042
N7 -2.032 -1.782 1.324 3.556 14.583 6.280
C8 1.305 0.481 -0.254 -2.106 3.367 -3.040
C9 2.554 0.010 -0.257 -1.049 2.227 -3.044
C10 3.220 0.578 -1.357 0.505 5.510 -2.646
C11 2.388 1.761 -1.976 1.578 -11.449 12.189
O12 1.237 1.616 -1.252 -1.180 -1.853 1.109
H13 -0.514 -1.216 1.821 2.188 0.271 -1.494
H14 -1.304 0.551 -1.339 -1.456 -2.652 2.410
H15 -0.667 -1.143 -0.899 -2.748 -0.278 -0.051
H16 -3.255 -0.822 -0.560 1.419 -0.017 2.927
H17 -2.725 0.150 0.828 -2.234 5.041 3.479
H18 -2.221 -2.407 0.837 -3.110 -13.691 -9.905
H19 -2.729 -1.750 1.974 -2.221 0.226 2.422
H20 2.927 -0.690 0.339 1.352 -2.804 2.322
H21 4.293 0.743 -1.474 -0.162 -1.013 -0.045
H22 2.238 2.293 -2.706 -0.504 5.618 -7.712

# C1=CC1c1ccco1

Energy above the relaxed shape: 3.414 eV

atom x y z Fx Fy Fz
C1 -1.729 1.623 -0.746 -5.502 0.552 9.059
C2 -0.882 1.650 -1.581 8.104 -0.426 -5.718
C3 -0.115 1.429 -0.164 -4.590 0.840 -4.226
C4 0.291 0.133 0.199 -1.368 3.354 -0.486
C5 -0.126 -1.018 -0.127 -2.584 -9.937 -2.482
C6 0.695 -2.153 0.683 -0.944 14.771 -1.129
C7 1.380 -1.227 1.383 3.099 -1.906 3.126
O8 1.150 0.126 1.175 2.587 -2.371 1.821
H9 -2.716 1.788 -0.200 1.659 -0.530 -1.395
H10 -0.546 1.662 -2.640 -0.590 0.064 1.010
H11 0.434 2.207 0.241 0.430 1.727 0.563
H12 -0.922 -1.505 -0.818 1.461 1.981 0.991
H13 0.619 -3.068 0.664 -0.544 -8.957 -0.123
H14 2.189 -1.467 2.146 -1.217 0.838 -1.011

# N#CCCSSCOc1ccccc1

Energy above the relaxed shape: 0.238 eV

atom x y z Fx Fy Fz
N1 0.425 -2.501 -2.845 -0.035 0.079 0.005
C2 -0.061 -1.463 -2.688 0.046 -0.101 -0.015
C3 -0.649 -0.143 -2.463 -0.016 0.037 -0.010
C4 0.329 0.776 -1.738 -0.012 -0.011 0.053
S5 -0.369 2.419 -1.423 0.000 0.018 0.124
S6 -2.032 2.071 -0.305 -0.238 0.136 0.249
C7 -1.505 2.168 1.469 4.412 -2.829 -2.712
O8 -1.403 0.865 2.051 -0.593 0.501 0.259
C9 -0.385 0.033 1.638 -0.090 0.406 -0.093
C10 0.948 0.375 1.842 0.019 0.031 0.004
C11 1.945 -0.507 1.440 0.033 -0.034 -0.006
C12 1.614 -1.721 0.846 -0.050 0.020 -0.003
C13 0.277 -2.059 0.661 0.047 0.037 0.041
C14 -0.727 -1.180 1.055 -0.049 -0.011 -0.015
H15 -1.550 -0.265 -1.861 0.002 0.000 0.003
H16 -0.941 0.286 -3.421 0.003 -0.007 0.016
H17 1.205 0.976 -2.357 -0.001 0.009 -0.009
H18 0.663 0.330 -0.804 0.007 -0.002 -0.004
H19 -2.180 2.703 1.980 -2.434 1.793 1.925
H20 -0.481 2.626 1.418 -1.052 -0.041 0.214
H21 1.200 1.313 2.317 -0.008 -0.002 -0.003
H22 2.982 -0.245 1.597 -0.007 -0.001 0.001
H23 2.391 -2.399 0.525 0.020 -0.014 -0.006
H24 0.017 -2.996 0.192 -0.008 -0.019 -0.013
H25 -1.772 -1.417 0.919 0.004 0.006 -0.002

# C[S@@](=O)/C=C(\O)Cc1ccc(C(F)(F)F)cc1

Energy above the relaxed shape: 0.293 eV

atom x y z Fx Fy Fz
C1 0.416 -3.472 -2.059 -0.046 0.007 0.004
S2 0.297 -2.346 -3.453 -0.018 0.011 0.013
O3 -1.176 -2.149 -3.682 0.024 -0.010 0.000
C4 0.878 -0.892 -2.652 -0.022 0.018 -0.004
C5 0.038 0.028 -2.136 0.025 -0.032 -0.007
O6 -1.293 -0.072 -2.130 -0.019 -0.007 -0.005
C7 0.529 1.287 -1.483 0.023 -0.023 0.022
C8 0.237 1.281 -0.002 -0.004 -0.011 0.302
C9 1.220 0.891 0.906 0.504 -0.307 1.649
C10 1.015 0.828 2.323 -4.972 1.937 -4.637
C11 -0.310 1.204 2.728 1.584 -0.530 0.323
C12 -0.597 1.114 4.196 -0.134 0.022 -0.005
F13 -0.763 -0.159 4.589 0.005 -0.002 0.011
F14 -1.705 1.774 4.540 -0.054 0.035 0.060
F15 0.408 1.610 4.931 -0.003 -0.001 -0.005
C16 -1.301 1.592 1.836 0.328 -0.096 -0.053
C17 -1.024 1.631 0.475 0.012 -0.008 0.006
H18 -0.198 -3.080 -1.251 0.009 -0.009 -0.012
H19 1.458 -3.543 -1.756 0.025 -0.005 0.001
H20 0.050 -4.440 -2.394 0.004 0.008 0.003
H21 1.944 -0.730 -2.669 0.013 0.003 0.004
H22 -1.535 -0.861 -2.675 0.004 0.007 0.001
H23 0.023 2.128 -1.957 0.000 0.010 0.005
H24 1.599 1.388 -1.653 0.007 0.003 -0.003
H25 2.204 0.620 0.545 0.002 0.017 -0.159
H26 1.722 0.555 2.966 2.710 -1.036 2.460
H27 -2.279 1.866 2.201 0.014 -0.008 0.043
H28 -1.794 1.925 -0.223 -0.019 0.009 -0.014

# CC(=O)/C=C/[C@@H]1C[C@@H]1c1ccc(C#N)cc1

Energy above the relaxed shape: 1.831 eV

atom x y z Fx Fy Fz
C1 1.673 0.148 -3.029 0.095 -1.236 1.493
C2 0.288 0.211 -3.601 1.101 3.184 9.729
O3 0.078 -0.098 -4.648 -2.073 -3.127 -10.574
C4 -0.840 0.677 -2.720 -0.359 -0.342 0.997
C5 -0.695 0.904 -1.399 0.799 0.008 1.008
C6 -1.850 1.227 -0.487 -0.136 0.077 -2.477
C7 -1.561 2.167 0.656 -0.722 4.519 0.325
C8 -1.772 0.796 0.915 -2.311 -3.276 3.408
C9 -0.717 -0.109 1.440 1.823 -0.807 0.405
C10 0.333 0.317 2.357 -4.367 1.312 -2.845
C11 1.283 -0.504 2.740 2.796 0.677 3.057
C12 1.282 -1.803 2.321 2.074 -2.351 0.564
C13 2.346 -2.683 2.756 3.570 -2.199 1.293
N14 3.281 -3.362 3.098 -3.577 2.467 -1.256
C15 0.356 -2.327 1.483 -2.238 0.928 -1.659
C16 -0.668 -1.443 1.022 1.270 0.192 1.256
H17 2.327 -0.151 -3.852 0.057 -0.156 0.551
H18 1.669 -0.546 -2.108 0.255 0.645 -1.660
H19 1.970 1.088 -2.614 0.255 0.753 0.038
H20 -1.872 0.635 -3.132 0.954 0.190 0.030
H21 0.344 0.842 -0.873 -1.944 0.179 -1.126
H22 -2.857 1.257 -1.012 1.419 0.068 0.917
H23 -0.573 2.632 0.795 -0.393 -0.513 -0.446
H24 -2.381 2.918 0.932 1.218 -1.298 -0.436
H25 -2.764 0.543 1.469 1.539 0.458 -1.328
H26 0.247 1.323 2.671 0.287 0.872 0.477
H27 2.012 -0.093 3.513 -0.725 -1.024 -1.283
H28 0.373 -3.333 1.073 0.216 0.147 0.441
H29 -1.404 -1.826 0.381 -0.886 -0.351 -0.898

# C=C(/C=C/Cc1ccccc1)C(C)C

Energy above the relaxed shape: 0.645 eV

atom x y z Fx Fy Fz
C1 0.165 -0.668 -3.638 -0.056 0.009 -0.087
C2 0.032 0.009 -2.487 0.092 -0.131 -0.019
C3 0.973 -0.271 -1.398 -1.027 2.241 1.971
C4 0.966 0.470 -0.199 6.257 -8.062 -3.199
C5 2.023 0.022 0.857 -1.137 1.049 -0.148
C6 1.330 -0.355 2.148 0.138 -0.019 0.014
C7 0.291 -1.286 2.146 -0.020 -0.041 0.036
C8 -0.347 -1.639 3.329 0.002 -0.010 -0.037
C9 0.044 -1.063 4.534 -0.005 0.008 0.011
C10 1.077 -0.133 4.545 -0.025 0.003 0.020
C11 1.713 0.217 3.358 -0.004 0.022 0.053
C12 -1.068 1.021 -2.253 0.011 -0.032 -0.034
C13 -1.716 1.527 -3.534 0.007 -0.025 0.016
C14 -2.138 0.435 -1.328 -0.039 0.003 0.015
H15 0.946 -1.407 -3.753 0.023 -0.024 -0.004
H16 -0.486 -0.504 -4.484 0.012 -0.013 -0.013
H17 1.675 -1.078 -1.585 0.034 0.170 0.332
H18 0.361 1.180 -0.001 -4.070 4.763 1.325
H19 2.682 0.871 1.054 0.076 -0.057 0.074
H20 2.655 -0.803 0.519 -0.292 0.111 -0.299
H21 -0.021 -1.732 1.210 0.004 0.010 0.001
H22 -1.150 -2.362 3.311 0.002 0.002 0.005
H23 -0.457 -1.332 5.453 0.007 -0.004 0.000
H24 1.383 0.323 5.476 0.007 0.001 0.000
H25 2.514 0.946 3.373 -0.004 -0.015 -0.005
H26 -0.617 1.880 -1.749 0.005 0.016 -0.007
H27 -0.979 1.935 -4.225 0.006 0.001 -0.004
H28 -2.437 2.309 -3.298 -0.008 0.015 -0.004
H29 -2.256 0.727 -4.043 0.000 0.008 -0.003
H30 -1.717 0.075 -0.391 -0.005 -0.001 -0.007
H31 -2.895 1.186 -1.097 0.003 -0.002 -0.001
H32 -2.632 -0.403 -1.821 0.003 0.002 0.000